Acidities, computed (gas phase, 298.15 K, from a machine-learned potential, ±0.02 eV)

COC(=O)C1CC(=O)N(C=O)C1

ion formed: atom; deprotonation enthalpy (eV)
- COC(=O)C1[CH-]C(=O)N(C=O)C1: C; 15.210
- COC(=O)[C-]1CC(=O)N(C=O)C1: C; 15.349

COC(=O)C1CC(=O)N(CN)C1

- COC(=O)[C-]1CC(=O)N(CN)C1: C; 15.564
- COC(=O)C1[CH-]C(=O)N(CN)C1: C; 15.824

COC(=O)C1CC(=O)N(CO)C1

- COC(=O)[C-]1CC(=O)N(CO)C1: C; 15.524
- COC(=O)C1CC(=O)N(C[O-])C1: O; 15.642
- COC(=O)C1[CH-]C(=O)N(CO)C1: C; 15.648

COC(=O)C1CC(=O)N(Cc2ccccc2)C1

- COC(=O)[C-]1CC(=O)N(Cc2ccccc2)C1: C; 15.626
- COC(=O)C1[CH-]C(=O)N(Cc2ccccc2)C1: C; 15.871